# Conformers (computed, isolated molecules, atoms numbered as in the SMILES, hydrogens last, machine-learned potential, ±0.1 kcal/mol)

## CN(C(=O)O)[C@H]1O[C@H]2CNC[C@H]2[C@H]1NN

{"conformer": "1", "shape": "C1-N2-C3-O4 -8°; N2-C3-O5-H19 -180°; C1-N2-C6-O7 5°; C12-C13-N14-N15 71°; C13-N14-N15-H30 89°", "relative_energy_kcal_per_mol": 0.00}
{"conformer": "2", "shape": "C1-N2-C3-O4 -177°; N2-C3-O5-H19 -180°; C1-N2-C6-O7 -47°; C12-C13-N14-N15 -162°; C13-N14-N15-H30 -89°", "relative_energy_kcal_per_mol": 1.23}
{"conformer": "3", "shape": "C1-N2-C3-O4 7°; N2-C3-O5-H19 -179°; C1-N2-C6-O7 -30°; C12-C13-N14-N15 -166°; C13-N14-N15-H30 92°", "relative_energy_kcal_per_mol": 1.46}
{"conformer": "4", "shape": "C1-N2-C3-O4 174°; N2-C3-O5-H19 -178°; C1-N2-C6-O7 -8°; C12-C13-N14-N15 -68°; C13-N14-N15-H30 157°; hydrogen bond N14-H···O4 2.11 Å", "relative_energy_kcal_per_mol": 1.58}
{"conformer": "5", "shape": "C1-N2-C3-O4 175°; N2-C3-O5-H19 -179°; C1-N2-C6-O7 -15°; C12-C13-N14-N15 -153°; C13-N14-N15-H30 157°; hydrogen bond N15-H···O4 2.09 Å", "relative_energy_kcal_per_mol": 1.61}

## CN(C(=O)O)[C@H]1O[C@H]2CNC[C@H]2[C@@H]1NN

{"conformer": "1", "shape": "C1-N2-C3-O4 -174°; N2-C3-O5-H19 -179°; C1-N2-C6-O7 -35°; C12-C13-N14-N15 -67°; C13-N14-N15-H30 153°; hydrogen bond N15-H···O4 2.25 Å", "relative_energy_kcal_per_mol": 0.00}
{"conformer": "2", "shape": "C1-N2-C3-O4 -168°; N2-C3-O5-H19 -179°; C1-N2-C6-O7 -36°; C12-C13-N14-N15 74°; C13-N14-N15-H30 -157°; hydrogen bond N14-H···O4 2.30 Å", "relative_energy_kcal_per_mol": 2.03}
{"conformer": "3", "shape": "C1-N2-C3-O4 -170°; N2-C3-O5-H19 180°; C1-N2-C6-O7 -55°; C12-C13-N14-N15 -58°; C13-N14-N15-H30 -83°", "relative_energy_kcal_per_mol": 2.22}
{"conformer": "4", "shape": "C1-N2-C3-O4 -6°; N2-C3-O5-H19 -180°; C1-N2-C6-O7 -52°; C12-C13-N14-N15 72°; C13-N14-N15-H30 84°", "relative_energy_kcal_per_mol": 2.65}
{"conformer": "5", "shape": "C1-N2-C3-O4 -172°; N2-C3-O5-H19 178°; C1-N2-C6-O7 100°; C12-C13-N14-N15 69°; C13-N14-N15-H30 158°; hydrogen bond N10-H···O4 2.22 Å", "relative_energy_kcal_per_mol": 3.79}